Enthalpies of isomers (calculated, gas phase, 298.15 K):

**C16H17N3O (±0.013 eV)**

| isomer | enthalpy above the lowest of these (eV) |
| --- | --- |
| CN1C[C@H](Oc2cncc3ccccc23)CC[C@H]1C#N | 0.000 |
| CN1C[C@H](Oc2cncc3ccccc23)CC[C@@H]1C#N | 0.026 |

**C12H16O (±0.01 eV)**

| isomer | enthalpy above the lowest of these (eV) |
| --- | --- |
| CO[C@H]1CC[C@@H](c2ccccc2)C1 | 0.000 |
| CO[C@H]1CC[C@H](c2ccccc2)C1 | 0.028 |

**C11H13FN6O2 (±0.04 eV)**

| isomer | enthalpy above the lowest of these (eV) |
| --- | --- |
| COC(=O)Nc1c(Cn2ccnc2N)cc(N)nc1F | 0.000 |
| NCCNC(=O)c1cc(COc2cc(F)ncn2)n[nH]1 | 1.092 |
| Nc1cc(CN[C@]2(O)CC[C@H](F)O2)c2nncnc2n1 | 1.254 |
| C#C[C@H]1CC[C@](F)(N(C(C)=O)C(=O)n2cnnn2)NC1 | 3.581 |

**C8H14NOP (±0.009 eV)**

| isomer | enthalpy above the lowest of these (eV) |
| --- | --- |
| CP(C)CC(=O)/N=C/C1CC1 | 0.000 |
| CP(C)CC(=O)/N=C\C1CC1 | 0.074 |

**C11H9NO2 (±0.03 eV)**

| isomer | enthalpy above the lowest of these (eV) |
| --- | --- |
| CC(=O)O/C=C\c1cccc(C#N)c1 | 0.000 |
| N#Cc1ccc(CC(=O)CC=O)cc1 | 0.232 |
| N#C/C=C/C(=O)OCc1ccccc1 | 0.294 |
| C#CCC(=O)c1cccc(C(N)=O)c1 | 0.815 |
| O=C(Cc1cnoc1)c1ccccc1 | 1.240 |
| C#C/C=N\OC(=O)Cc1ccccc1 | 2.992 |

**C9H11NOS (±0.01 eV)**

| isomer | enthalpy above the lowest of these (eV) |
| --- | --- |
| C/N=C(\Cc1cccs1)[C@H]1CO1 | 0.000 |
| C/N=C(/Cc1cccs1)[C@H]1CO1 | 0.050 |

**C4H11NO2 (±0.014 eV)**

| isomer | enthalpy above the lowest of these (eV) |
| --- | --- |
| CCCC(N)(O)O | 0.000 |
| C[C@](N)(O)CCO | 0.336 |
| CC[C@](N)(O)CO | 0.341 |
| CC[C@](N)(O)OC | 0.496 |
| COC[C@](C)(N)O | 0.746 |
| COCC[C@H](N)O | 0.937 |

**C14H24N2O5 (±0.04 eV)**

| isomer | enthalpy above the lowest of these (eV) |
| --- | --- |
| CCO[C@H](CC)Cc1nc(O)oc1N(OC(C)C)C(C)=O | 0.000 |
| O=C(CO/C(=N\O)[C@H]1CCCCO1)N[C@H]1CCCCOC1 | 0.361 |